Relaxed molecules, computed positions (Å). Atoms in the order of the SMILES, hydrogens last

COc1ccc([C@H]2C(=O)NC(=O)[C@H]2B(O)O)cc1

atom x y z
C1 -3.178 -2.666 2.536
O2 -1.802 -2.335 2.530
C3 -1.399 -1.411 1.620
C4 -0.040 -1.089 1.644
C5 0.466 -0.154 0.759
C6 -0.364 0.476 -0.174
C7 0.175 1.518 -1.128
C8 0.477 2.784 -0.326
O9 -0.301 3.557 0.163
N10 1.862 2.865 -0.207
C11 2.542 1.924 -0.942
O12 3.744 1.760 -0.918
C13 1.530 1.167 -1.770
B14 1.912 -0.356 -2.035
O15 3.172 -0.812 -1.848
O16 0.944 -1.167 -2.530
C17 -1.711 0.147 -0.186
C18 -2.238 -0.793 0.699
H19 -3.794 -1.789 2.736
H20 -3.307 -3.390 3.333
H21 -3.479 -3.112 1.586
H22 0.596 -1.578 2.365
H23 1.522 0.080 0.804
H24 -0.589 1.749 -1.867
H25 2.322 3.546 0.376
H26 1.578 1.645 -2.757
H27 3.752 -0.104 -1.531
H28 1.269 -2.056 -2.687
H29 -2.370 0.624 -0.899
H30 -3.290 -1.028 0.652

CN(Cc1cccs1)C(=O)COC(F)(F)F

atom x y z
C1 1.404 -0.694 -0.287
N2 0.263 0.116 -0.667
C3 0.482 1.557 -0.714
C4 0.436 2.198 0.641
C5 -0.668 2.448 1.412
C6 -0.342 3.044 2.659
C7 1.002 3.237 2.814
S8 1.871 2.693 1.447
C9 -1.011 -0.323 -0.782
O10 -1.972 0.428 -0.870
C11 -1.248 -1.823 -0.804
O12 -0.404 -2.416 -1.804
C13 -0.393 -3.755 -1.803
F14 0.102 -4.256 -0.662
F15 -1.611 -4.281 -1.952
F16 0.369 -4.165 -2.798
H17 2.131 -0.740 -1.099
H18 1.104 -1.705 -0.038
H19 1.877 -0.252 0.590
H20 -0.294 1.984 -1.344
H21 1.450 1.729 -1.186
H22 -1.667 2.208 1.080
H23 -1.070 3.325 3.405
H24 1.521 3.675 3.650
H25 -2.290 -1.975 -1.062
H26 -1.039 -2.263 0.172

Nc1ccc(C(=O)/C=C\[C@H](O)c2ccco2)cc1

atom x y z
N1 -1.264 5.944 0.038
C2 -1.056 4.595 0.265
C3 0.196 4.019 0.029
C4 0.385 2.659 0.215
C5 -0.665 1.838 0.631
C6 -0.516 0.379 0.812
O7 -1.505 -0.333 0.971
C8 0.847 -0.203 0.811
C9 1.113 -1.465 0.444
C10 0.079 -2.460 -0.039
O11 -0.671 -2.982 1.038
C12 0.723 -3.616 -0.721
C13 0.685 -4.953 -0.514
C14 1.530 -5.531 -1.518
C15 2.012 -4.499 -2.249
O16 1.530 -3.314 -1.776
C17 -1.919 2.419 0.852
C18 -2.114 3.774 0.677
H19 -2.049 6.351 0.515
H20 -0.444 6.525 0.067
H21 1.016 4.640 -0.305
H22 1.361 2.239 0.015
H23 1.660 0.430 1.138
H24 2.136 -1.815 0.500
H25 -0.585 -1.954 -0.749
H26 -1.200 -2.231 1.340
H27 0.124 -5.449 0.256
H28 1.747 -6.574 -1.672
H29 2.670 -4.432 -3.094
H30 -2.734 1.782 1.164
H31 -3.089 4.211 0.854

O=C(CO)[C@H](O)C1CC1

atom x y z
O1 1.659 1.019 -1.246
C2 1.302 0.261 -0.367
C3 1.960 0.317 0.988
O4 2.999 1.250 1.014
C5 0.191 -0.739 -0.624
O6 -0.262 -0.604 -1.943
C7 -0.932 -0.536 0.373
C8 -2.348 -0.779 -0.052
C9 -1.868 0.625 0.195
H10 2.332 -0.682 1.235
H11 1.193 0.570 1.727
H12 3.001 1.673 0.145
H13 0.611 -1.742 -0.482
H14 0.281 0.087 -2.344
H15 -0.680 -0.811 1.388
H16 -3.014 -1.224 0.671
H17 -2.504 -1.065 -1.080
H18 -1.717 1.242 -0.678
H19 -2.211 1.140 1.078

C[Si](C)(C)[C@H](O)/C=C/[C@H]1CO1

atom x y z
C1 1.916 -0.743 -1.768
Si2 0.436 0.391 -1.643
C3 -0.178 0.865 -3.336
C4 0.835 1.899 -0.627
C5 -0.962 -0.557 -0.758
O6 -2.048 0.365 -0.667
C7 -0.524 -1.078 0.569
C8 -0.856 -0.546 1.748
C9 -0.375 -1.086 3.029
C10 -0.252 -0.235 4.215
O11 -1.343 -1.146 4.091
H12 2.720 -0.263 -2.329
H13 2.308 -0.999 -0.783
H14 1.666 -1.671 -2.284
H15 -1.097 1.445 -3.253
H16 -0.389 -0.016 -3.942
H17 0.558 1.470 -3.869
H18 1.159 1.621 0.377
H19 1.631 2.485 -1.090
H20 -0.046 2.535 -0.532
H21 -1.240 -1.411 -1.391
H22 -2.761 -0.064 -0.182
H23 0.132 -1.944 0.545
H24 -1.503 0.321 1.799
H25 0.261 -1.963 2.970
H26 0.472 -0.486 4.978
H27 -0.521 0.811 4.137

CS(=O)(=O)CSCC=O

atom x y z
C1 -0.269 1.601 2.027
S2 0.655 0.227 1.418
O3 -0.181 -0.938 1.489
O4 1.938 0.223 2.055
C5 0.930 0.607 -0.304
S6 -0.554 0.787 -1.296
C7 -1.103 -0.918 -1.435
C8 -0.159 -1.851 -2.149
O9 0.943 -1.561 -2.539
H10 0.344 2.496 1.968
H11 -0.490 1.360 3.064
H12 -1.184 1.701 1.452
H13 1.573 -0.186 -0.681
H14 1.472 1.551 -0.346
H15 -2.042 -0.887 -1.991
H16 -1.321 -1.338 -0.452
H17 -0.554 -2.874 -2.279

CC(=O)Cc1ccc(C(C)C)o1

atom x y z
C1 -1.139 -2.794 0.768
C2 0.204 -2.656 1.434
O3 0.375 -2.916 2.603
C4 1.365 -2.183 0.565
C5 0.989 -1.114 -0.390
C6 0.946 -1.024 -1.741
C7 0.430 0.281 -2.043
C8 0.193 0.889 -0.854
C9 -0.337 2.225 -0.467
C10 0.695 3.016 0.335
C11 -1.646 2.091 0.311
O12 0.530 0.046 0.168
H13 -1.045 -3.347 -0.167
H14 -1.519 -1.803 0.514
H15 -1.830 -3.292 1.439
H16 1.717 -3.045 -0.006
H17 2.167 -1.870 1.231
H18 1.245 -1.789 -2.436
H19 0.262 0.712 -3.015
H20 -0.536 2.752 -1.403
H21 1.619 3.139 -0.227
H22 0.928 2.499 1.265
H23 0.306 4.003 0.584
H24 -2.399 1.566 -0.275
H25 -1.483 1.537 1.235
H26 -2.036 3.076 0.570

COc1ccc(/C=[O+]\[O-])cc1

atom x y z
C1 -3.107 0.944 -0.826
O2 -2.482 0.513 0.373
C3 -1.170 0.209 0.312
C4 -0.591 -0.206 1.520
C5 0.741 -0.536 1.557
C6 1.544 -0.466 0.397
C7 2.914 -0.834 0.568
O8 3.858 -0.864 -0.288
O9 3.597 -0.506 -1.578
C10 0.952 -0.051 -0.805
C11 -0.396 0.282 -0.844
H12 -2.645 1.857 -1.200
H13 -3.061 0.169 -1.591
H14 -4.141 1.139 -0.566
H15 -1.211 -0.254 2.403
H16 1.185 -0.854 2.492
H17 3.267 -1.142 1.544
H18 1.566 0.000 -1.688
H19 -0.826 0.601 -1.780